**Conformers of C[C@H]1CC[C@@H](F)SC1, computed (gas phase, atoms numbered as in the SMILES, hydrogens last, ±0.4 kJ/mol)**

conformer: shape, ΔE (kJ/mol)
1: C1 on C2 equatorial; F6 on C5 axial, 0.00
2: C1 on C2 axial; F6 on C5 equatorial, 16.24
3: differs in other angles, 24.84
4: differs in other angles, 30.69

19
C[C@H]1CC[C@@H](F)SC1 conformer 1, 0.00 kJ/mol
C -1.3634 1.6705 0.7978
C -0.1894 0.7265 0.5735
C -0.6831 -0.7009 0.3560
C 0.4410 -1.7156 0.1866
C 1.3465 -1.4123 -0.9888
F 0.6001 -1.5496 -2.1591
S 2.1134 0.2045 -0.9180
C 0.6319 1.1992 -0.6181
H -1.9512 1.3610 1.6616
H -2.0225 1.6736 -0.0718
H -1.0233 2.6923 0.9664
H 0.4576 0.7418 1.4559
H -1.3248 -0.7213 -0.5292
H -1.3044 -0.9989 1.2024
H 1.0593 -1.7496 1.0848
H 0.0234 -2.7119 0.0323
H 2.1689 -2.1242 -1.0496
H 0.9992 2.2133 -0.4602
H 0.0209 1.2011 -1.5225

19
C[C@H]1CC[C@@H](F)SC1 conformer 2, 16.24 kJ/mol
C 1.9834 -0.1135 0.1349
C 0.7896 0.8020 -0.1027
C -0.1551 0.2689 -1.1825
C -0.9008 -1.0045 -0.7849
C -1.7569 -0.7861 0.4374
F -2.4414 -1.9460 0.7418
S -0.7817 -0.3612 1.9057
C 0.0203 1.0956 1.1833
H 2.6725 0.3328 0.8521
H 1.6727 -1.0772 0.5341
H 2.5259 -0.2838 -0.7947
H 1.1693 1.7653 -0.4576
H 0.4094 0.0817 -2.0970
H -0.8893 1.0438 -1.4220
H -0.2094 -1.8210 -0.5775
H -1.5541 -1.3198 -1.6009
H -2.5002 -0.0041 0.2648
H 0.6862 1.4690 1.9609
H -0.7404 1.8580 1.0048

19
C[C@H]1CC[C@@H](F)SC1 conformer 3, 24.84 kJ/mol
C -0.0775 -1.8220 1.2530
C 0.1100 -0.3307 1.0194
C 1.0999 -0.0812 -0.1313
C 0.7870 1.1852 -0.9195
C -0.4255 0.9898 -1.8042
F -0.0733 0.1376 -2.8471
S -1.8273 0.2361 -0.9313
C -1.2254 0.3733 0.7707
H 0.8848 -2.3148 1.3926
H -0.6871 -2.0114 2.1367
H -0.5681 -2.2774 0.3916
H 0.5207 0.1153 1.9303
H 1.0639 -0.9238 -0.8245
H 2.1153 -0.0412 0.2618
H 1.6143 1.4497 -1.5791
H 0.6196 2.0356 -0.2561
H -0.7479 1.9160 -2.2752
H -1.1690 1.4290 1.0307
H -2.0145 -0.0652 1.3816

19
C[C@H]1CC[C@@H](F)SC1 conformer 4, 30.69 kJ/mol
C 0.1234 1.7226 -0.6728
C -0.0217 0.2629 -1.0925
C 1.0500 -0.6212 -0.4587
C 0.9875 -0.6707 1.0663
C -0.4142 -0.8804 1.6397
F -0.8906 0.3370 2.1360
S -1.5738 -1.5555 0.4596
C -1.4506 -0.2549 -0.8026
H -0.0567 1.8478 0.3939
H -0.5919 2.3486 -1.2057
H 1.1250 2.0901 -0.8990
H 0.1239 0.2130 -2.1733
H 0.9475 -1.6343 -0.8494
H 2.0347 -0.2603 -0.7600
H 1.3747 0.2494 1.5046
H 1.6239 -1.4829 1.4176
H -0.4042 -1.5706 2.4813
H -1.8913 -0.7065 -1.6901
H -2.0956 0.5660 -0.4949